Conformers (calculated, gas phase, atoms numbered as in the SMILES, hydrogens last, machine-learned potential, ±0.1 kcal/mol)

Cc1ccc(CBCO)cc1:

{"conformer": "1", "shape": "C4-C5-C6-B7 -89°; C5-C6-B7-C8 -91°; C6-B7-C8-O9 -7°; B7-C8-O9-H22 -180°", "delta_e_kcal_per_mol": 0.00}
{"conformer": "2", "shape": "C4-C5-C6-B7 -88°; C5-C6-B7-C8 180°; C6-B7-C8-O9 0°; B7-C8-O9-H22 180°", "delta_e_kcal_per_mol": 1.70}
{"conformer": "3", "shape": "C4-C5-C6-B7 -88°; C5-C6-B7-C8 0°; C6-B7-C8-O9 -180°; B7-C8-O9-H22 179°", "delta_e_kcal_per_mol": 1.89}
{"conformer": "4", "shape": "C4-C5-C6-B7 -92°; C5-C6-B7-C8 99°; C6-B7-C8-O9 -170°; B7-C8-O9-H22 -179°", "delta_e_kcal_per_mol": 2.31}
{"conformer": "5", "shape": "C4-C5-C6-B7 85°; C5-C6-B7-C8 -176°; C6-B7-C8-O9 4°; B7-C8-O9-H22 -39°", "delta_e_kcal_per_mol": 3.08}

Cc1ccc(CBN(C)C)cc1:

{"conformer": "1", "shape": "C4-C5-C6-B7 -78°; C5-C6-B7-N8 -107°; C6-B7-N8-C9 -1°", "delta_e_kcal_per_mol": 0.00}
{"conformer": "2", "shape": "C4-C5-C6-B7 -70°; C5-C6-B7-N8 -89°; C6-B7-N8-C9 177°", "delta_e_kcal_per_mol": 0.07}
{"conformer": "3", "shape": "C4-C5-C6-B7 -56°; C5-C6-B7-N8 -75°; C6-B7-N8-C9 177°", "delta_e_kcal_per_mol": 0.28}
{"conformer": "4", "shape": "C4-C5-C6-B7 56°; C5-C6-B7-N8 74°; C6-B7-N8-C9 -177°", "delta_e_kcal_per_mol": 0.31}
{"conformer": "5", "shape": "C4-C5-C6-B7 99°; C5-C6-B7-N8 154°; C6-B7-N8-C9 -180°", "delta_e_kcal_per_mol": 0.54}